**Calculated reaction enthalpies from bond strengths (gas phase, 298.15 K, bond dissociation enthalpies in kcal/mol, from a machine-learned potential, ±0.6 kcal/mol)**

C=Cc1cccc(C=CCOC)c1 + CCl (chloromethane) → C=Cc1cccc(C=CC)c1 + COCCl: ΔH -4.0 kcal/mol
  broken: C-C in C=Cc1cccc(C=CCOC)c1 97.3, C-Cl in CCl (chloromethane) 83.6
  formed: C-C in C=Cc1cccc(C=CC)c1 101.5, C-Cl in COCCl 83.4

C=Cc1cccc(C=COC(F)(F)F)c1 + C (methane) → C=CC (propene) + FC(F)(F)OC=Cc1ccccc1: ΔH 6.9 kcal/mol
  broken: C-C in C=Cc1cccc(C=COC(F)(F)F)c1 116.0, C-H in C (methane) 104.7
  formed: C-C in C=CC (propene) 101.1, C-H in FC(F)(F)OC=Cc1ccccc1 112.7

C=Cc1cccc(CC#N)c1 + OO (hydrogen peroxide) → O (water) + C=Cc1cccc(C(O)C#N)c1: ΔH -60.1 kcal/mol
  broken: H-C in C=Cc1cccc(CC#N)c1 81.7, O-O in OO (hydrogen peroxide) 50.1
  formed: H-O in O (water) 118.6, C-O in C=Cc1cccc(C(O)C#N)c1 73.3

C=Cc1cccc(CC(C)=O)c1 + N (ammonia) → C=CN + CC(=O)Cc1ccccc1 ((2-oxopropyl)benzene): ΔH 8.5 kcal/mol
  broken: C-C in C=Cc1cccc(CC(C)=O)c1 116.0, N-H in N (ammonia) 107.2
  formed: C-N in C=CN 102.1, C-H in CC(=O)Cc1ccccc1 ((2-oxopropyl)benzene) 112.6

C=Cc1cccc(N(C)C)c1 + CCl (chloromethane) → C (methane) + C=Cc1cccc(N(C)C)c1Cl: ΔH -2.4 kcal/mol
  broken: H-C in C=Cc1cccc(N(C)C)c1 110.8, C-Cl in CCl (chloromethane) 83.6
  formed: H-C in C (methane) 104.7, C-Cl in C=Cc1cccc(N(C)C)c1Cl 92.1

C=Cc1cccc(NC(C)=O)c1 + Cl (hydrogen chloride) → C=CCl (vinyl chloride) + CC(=O)Nc1ccccc1 (acetamidobenzene): ΔH 11.9 kcal/mol
  broken: C-C in C=Cc1cccc(NC(C)=O)c1 116.1, Cl-H in Cl (hydrogen chloride) 103.0
  formed: C-Cl in C=CCl (vinyl chloride) 94.6, C-H in CC(=O)Nc1ccccc1 (acetamidobenzene) 112.6

C=Cc1cccc(Oc2ccccc2)c1 + Cl (hydrogen chloride) → Clc1ccccc1 (chlorobenzene) + C=Cc1cccc(O)c1: ΔH -0.5 kcal/mol
  broken: C-O in C=Cc1cccc(Oc2ccccc2)c1 81.4, Cl-H in Cl (hydrogen chloride) 103.0
  formed: C-Cl in Clc1ccccc1 (chlorobenzene) 96.9, O-H in C=Cc1cccc(O)c1 88.0